## Deprotonation enthalpies, calculated (isolated molecules, 298.15 K, from a machine-learned potential, ±2 kJ/mol)

### NNC(F)(F)C1CO1

ion formed          atom  deprotonation enthalpy (kJ/mol)
N[N-]C(F)(F)C1CO1   N     1520
[NH-]NC(F)(F)C1CO1  N     1595

### Nc1ccc(CSSC[N+](=O)[O-])cc1

ion formed                       atom  deprotonation enthalpy (kJ/mol)
Nc1ccc(CSS[CH-][N+](=O)[O-])cc1  C     1411
[NH-]c1ccc(CSSC[N+](=O)[O-])cc1  N     1477

### N#Cc1ccc(C(N)CCl)cc1

ion formed                atom  deprotonation enthalpy (kJ/mol)
N#Cc1ccc(C([NH-])CCl)cc1  N     1545

### CC(C)(C)CC(O)CC1CC1

ion formed              atom  deprotonation enthalpy (kJ/mol)
CC(C)(C)CC([O-])CC1CC1  O     1545

### CC(=O)OC1CCN(S)C(=O)C1

ion formed                   atom  deprotonation enthalpy (kJ/mol)
CC(=O)OC1CCN([S-])C(=O)C1    S     1421
CC(=O)OC1[CH-]C(=O)N(S)CC1   C     1488
[CH2-]C(=O)OC1CCN(S)C(=O)C1  C     1512

### NC(N)C(=O)NCc1ccccc1

ion formed                atom  deprotonation enthalpy (kJ/mol)
NC(N)C(=O)[N-]Cc1ccccc1   N     1473
[NH-]C(N)C(=O)NCc1ccccc1  N     1565
N[C-](N)C(=O)NCc1ccccc1   C     1567

### NCc1cc([N+](=O)[O-])no1

ion formed                   atom  deprotonation enthalpy (kJ/mol)
[NH-]Cc1cc([N+](=O)[O-])no1  N     1566

### CSCC(C)(C)C(N)=O

ion formed            atom  deprotonation enthalpy (kJ/mol)
CSCC(C)(C)C([NH-])=O  N     1479